# Computed geometry (gas phase, Å, at the energy minimum)

23
C8H12N2O
H 1.309 -0.753 2.456
C -1.381 -1.876 -1.573
H 0.488 0.804 2.324
H -0.421 -2.278 -1.888
C -2.469 0.163 -0.835
C 0.861 -0.052 1.759
H -3.164 0.096 -1.669
H 1.301 0.480 -1.507
C 2.642 1.544 0.969
H 2.442 -0.440 0.359
C -0.313 -0.674 1.026
H -1.760 -2.458 -0.730
C 3.319 2.502 1.249
N -0.214 -0.288 -0.282
H -2.078 -1.946 -2.406
H 3.918 3.342 1.498
C 0.845 0.667 -0.538
N -1.215 -0.462 -1.248
H -2.286 1.215 -0.624
O -1.191 -1.367 1.500
H 0.472 1.695 -0.518
H -2.909 -0.315 0.044
C 1.804 0.401 0.634

Structure: C#C[C@H]1CC(=O)N(N(C)C)C1

30
C10H18ClN
H -0.127 1.432 -1.756
H -2.305 1.858 -0.898
H -0.377 -2.302 -0.432
H -0.623 4.241 1.308
C 1.177 -0.089 -1.157
Cl -2.952 -0.260 2.040
C 0.006 0.562 -1.125
C 1.569 -1.038 1.141
H 0.981 -3.386 -0.124
H -0.979 -0.428 0.347
H 3.062 -1.907 -1.836
C -1.337 2.293 0.936
H 2.231 -0.205 1.379
H -3.766 0.086 -0.129
H 1.912 -1.918 1.688
H 1.912 0.310 -1.844
C 3.007 -1.694 -0.768
H -1.443 3.976 -0.326
H 0.703 -2.741 -1.747
C -1.124 3.570 0.626
H 3.698 -0.879 -0.547
H -3.957 1.530 0.905
C -2.005 1.318 0.006
H -1.000 1.896 1.887
N -1.140 0.223 -0.407
C -3.282 0.741 0.590
C 1.580 -1.318 -0.366
H 0.576 -0.788 1.516
C 0.663 -2.504 -0.684
H 3.338 -2.580 -0.225

Structure: C=C[C@H](CCl)N/C=C\C(C)(C)C

13
C4H4N2O2S
H 1.630 -1.840 -0.207
C 0.309 -1.499 -1.494
H -1.599 2.098 0.565
C 0.027 0.866 1.127
C -0.070 -0.395 -0.594
H 1.430 0.785 2.887
S 0.434 1.640 2.640
O 1.350 -2.222 -1.051
H -1.799 0.647 -1.533
O -0.250 -1.742 -2.528
N -1.002 1.318 0.357
C -1.073 0.514 -0.754
N 0.615 -0.169 0.585

Structure: O=C(O)c1c[nH]c(S)n1

26
C9H16O
C -2.113 -0.659 0.045
O 0.006 0.427 0.076
H -0.532 -1.950 -0.699
H -2.072 -2.298 -1.523
H -3.045 -3.074 0.651
C -1.976 -1.331 1.430
C 3.257 2.137 -0.461
H 0.350 2.423 0.447
H -1.376 -3.489 1.082
C -1.360 0.617 -0.227
H -3.167 -0.499 -0.193
C 2.186 1.338 0.226
C -1.615 -1.977 -0.589
C 0.763 1.597 -0.145
H 2.640 0.420 -1.732
H -1.766 1.434 0.385
C -2.025 -2.698 0.714
H 2.352 1.089 1.265
H 3.828 -0.012 -0.421
H -0.985 -1.139 1.839
C 3.081 0.678 -0.780
H -1.470 0.905 -1.281
H -2.732 -1.113 2.181
H 4.119 2.429 0.118
H 2.945 2.855 -1.205
H 0.708 1.888 -1.203

Structure: C1CC(COCC2CC2)C1

25
C10H12ClNO
C -1.755 -2.000 -2.071
H -2.059 0.335 1.199
C -1.013 0.222 0.918
H 1.219 0.872 -0.616
H 1.906 3.433 1.711
H -2.537 -2.120 -2.808
H 1.188 2.620 -0.347
N 2.332 2.546 1.908
H 1.226 -3.315 -1.151
H 1.016 -1.559 0.584
C 0.968 1.653 0.102
C 0.239 -1.692 -0.157
C -0.638 -2.828 -2.097
C 0.357 -2.672 -1.138
H -0.546 -3.592 -2.856
C -1.873 -1.023 -1.089
Cl -1.000 2.871 1.534
C -0.529 1.565 0.380
C 1.820 1.424 1.335
O 2.056 0.308 1.762
H -1.065 1.803 -0.537
H 2.765 2.429 2.808
H -0.447 -0.034 1.812
H -2.750 -0.388 -1.064
C -0.879 -0.859 -0.123

Structure: NC(=O)C[C@H](Cl)Cc1ccccc1

21
C6H12O3
O -1.217 -2.117 2.941
C 0.632 0.223 -0.213
C 0.870 0.360 -2.741
H 0.416 0.053 -3.685
C 0.034 -0.125 -1.577
H -0.827 1.112 1.894
O 0.544 1.608 0.057
H 1.546 2.094 -3.362
C -0.063 -0.537 0.875
H -2.535 -0.606 2.842
H -0.275 -2.250 3.065
C -1.456 -0.722 2.947
H -1.185 -0.287 3.915
H 1.873 -0.073 -2.683
O 0.951 1.786 -2.678
H -0.969 0.302 -1.632
H 1.688 -0.086 -0.221
H 0.783 2.062 -0.757
H 0.007 -1.618 0.815
H -0.062 -1.210 -1.662
C -0.757 0.031 1.858

Structure: OC/C=C/[C@H](O)CCO